# Geometry (calculated, gas phase, Å, at the energy minimum)

## CC(=O)CC(=O)OCBr, C5H7BrO3

Rotational constants (GHz): 1.962, 0.597, 0.532

16
C5H7BrO3
O 1.164 0.934 0.017
O -0.479 -1.537 -2.372
H 2.862 1.531 0.905
O -0.787 1.423 1.038
H -0.130 -1.668 0.642
H 1.343 2.123 1.693
C 1.842 1.308 1.184
H -0.304 0.924 -2.059
C -0.712 -1.025 -1.304
H -1.854 0.777 -1.192
C -0.801 0.498 -1.192
H -1.861 -1.459 0.451
C -0.195 1.016 0.079
Br 1.923 -0.161 2.455
C -0.962 -1.815 -0.051
H -1.050 -2.869 -0.295

## C#CC/C(O)=C/C(=O)CCl, C7H7ClO2

Rotational constants (GHz): 1.380, 0.753, 0.491

17
C7H7ClO2
C 0.226 0.919 -0.659
O -0.455 -1.302 -2.188
H -0.024 0.269 -2.383
O 0.235 1.132 -1.964
H 0.100 -3.405 -0.587
C -0.432 -1.384 -0.951
Cl -1.083 -2.814 1.351
C 0.614 1.989 1.558
H 0.636 1.748 3.811
H -0.093 2.941 -0.176
H 1.587 2.469 -0.241
H -0.084 -0.388 0.970
C -0.091 -0.281 -0.100
C -0.750 -2.757 -0.391
C 0.625 1.858 2.755
C 0.604 2.151 0.110
H -1.616 -3.145 -0.917